Calculated bond strengths (gas phase, 298.15 K, ±1.9 kJ/mol)

CC(C)(CCN)C(=O)O:

bond	radicals formed	bond dissociation enthalpy (kJ/mol)
C-C	[CH3] (methyl radical) + C[C](CCN)C(=O)O	334.0
C-C	C[C](C)C(=O)O + [CH2]CN	334.7
C-C	[CH2]C(C)(C)C(=O)O + [CH2]N	348.8
C-N	[CH2]CC(C)(C)C(=O)O + [NH2] (amino radical)	360.5
C-C	C[C](C)CCN + O=[C]O	378.4
C-O	CC(C)([C]=O)CCN + [OH] (hydroxyl radical)	454.6
C-H	[CH2]C(C)(CCN)C(=O)O + [H] (hydrogen atom)	428.3
C-H	CC(C)([CH]CN)C(=O)O + [H] (hydrogen atom)	412.6
C-H	CC(C)(C[CH]N)C(=O)O + [H] (hydrogen atom)	381.8
N-H	CC(C)(CC[NH])C(=O)O + [H] (hydrogen atom)	421.8
O-H	CC(C)(CCN)C([O])=O + [H] (hydrogen atom)	453.1

OCC1CCNCC1:

bond	radicals formed	bond dissociation enthalpy (kJ/mol)
C-O	[OH] (hydroxyl radical) + [CH2]C1CCNCC1	395.4
C-C	[CH2]O + [CH]1CCNCC1	360.0
O-H	[O]CC1CCNCC1 + [H] (hydrogen atom)	437.2
C-H	O[CH]C1CCNCC1 + [H] (hydrogen atom)	398.7
C-H	OC[C]1CCNCC1 + [H] (hydrogen atom)	408.3
C-H	OCC1[CH]CNCC1 + [H] (hydrogen atom)	420.4
C-H	OCC1C[CH]NCC1 + [H] (hydrogen atom)	384.2
N-H	OCC1CC[N]CC1 + [H] (hydrogen atom)	398.6

C=CCSCN(C)C:

bond	radicals formed	bond dissociation enthalpy (kJ/mol)
C-C	[CH]=C (vinyl radical) + [CH2]SCN(C)C	393.9
C-S	[CH2]C=C (allyl radical) + CN(C)C[S]	249.6
C-S	C=CC[S] + [CH2]N(C)C	286.4
C-N	[CH2]SCC=C + C[N]C	309.8
C-N	C=CCSC[N]C + [CH3] (methyl radical)	331.1
C-H	[CH]=CCSCN(C)C + [H] (hydrogen atom)	467.3
C-H	C=[C]CSCN(C)C + [H] (hydrogen atom)	456.6
C-H	C=C[CH]SCN(C)C + [H] (hydrogen atom)	351.7
C-H	C=CCS[CH]N(C)C + [H] (hydrogen atom)	374.4
C-H	[CH2]N(C)CSCC=C + [H] (hydrogen atom)	386.7